**Computed conformers of CCOc1cccc(CNc2n[nH]cc2C(F)(F)F)n1 (gas phase, atoms numbered as in the SMILES, hydrogens last, machine-learned potential, ±0.004 eV)**

{"conformer": "1", "shape": "C1-C2-O3-C4 -80°; C2-O3-C4-C5 178°; C7-C8-C9-N10 -153°; C8-C9-N10-C11 -167°; C9-N10-C11-N12 -17°", "relative_energy_ev": 0.000}
{"conformer": "2", "shape": "C1-C2-O3-C4 -179°; C2-O3-C4-C5 178°; C7-C8-C9-N10 -137°; C8-C9-N10-C11 70°; C9-N10-C11-N12 23°", "relative_energy_ev": 0.000}
{"conformer": "3", "shape": "C1-C2-O3-C4 -81°; C2-O3-C4-C5 -178°; C7-C8-C9-N10 158°; C8-C9-N10-C11 165°; C9-N10-C11-N12 17°", "relative_energy_ev": 0.009}
{"conformer": "4", "shape": "C1-C2-O3-C4 180°; C2-O3-C4-C5 179°; C7-C8-C9-N10 -10°; C8-C9-N10-C11 -84°; C9-N10-C11-N12 13°", "relative_energy_ev": 0.065}